Geometry and vibrations of CC(=O)Nc1ncnc(S(=O)(=O)c2ccnnc2)n1, C9H8N6O3S (computed, isolated molecules, Å, at the energy minimum)

Vibrational wavenumbers, cm⁻¹: 13, 42, 48, 56, 78, 105, 109, 174, 194, 197, 213, 265, 273, 277, 306, 362, 369, 395, 404, 454, 463, 556, 566, 579, 619, 666, 701, 713, 731, 748, 759, 782, 836, 851, 872, 959, 990, 998, 1002, 1020, 1026, 1032, 1065, 1066, 1112, 1143, 1158, 1174, 1202, 1259, 1274, 1306, 1317, 1373, 1406, 1406, 1412, 1432, 1462, 1472, 1481, 1548, 1593, 1598, 1609, 1615, 1788, 3069, 3145, 3182, 3200, 3205, 3205, 3217, 3586
Zero-point energy: 490 kJ/mol
Entropy at 298.15 K (vibrations below 60 cm^-1 counted as 60): 548.4 J/(mol K)
Rotational constants (GHz): 0.433, 0.352, 0.216

27
C9H8N6O3S
H -1.967 0.664 -0.255
C -0.169 1.619 1.866
O 3.194 -0.191 1.311
H -0.632 1.013 2.632
N -1.537 -1.725 -1.685
O 1.477 -0.562 3.087
N -0.813 2.733 1.532
C -0.523 -2.012 -0.826
H -0.772 0.972 -1.494
C 1.010 -1.483 0.693
C -2.205 -0.530 -2.013
S 1.834 -0.265 1.739
N -0.155 -3.304 -0.798
C 1.035 1.240 1.275
C 0.832 -3.584 0.036
H 1.153 -4.616 0.087
C 0.876 3.233 0.046
H 2.539 1.844 -0.134
N 1.472 -2.712 0.825
H -1.882 -2.524 -2.198
C -1.823 0.745 -1.329
H 1.237 3.951 -0.676
C 1.596 2.075 0.339
O -3.074 -0.607 -2.847
N -0.290 3.540 0.608
N 0.038 -1.045 -0.087
H -2.451 1.531 -1.733